Calculated positions (Å) and forces (eV/Å, ±0.009), a distorted molecule. Atoms in the order of the SMILES, hydrogens last

**CC(=O)CO[SiH2]c1ccc(N)cc1**

Energy above the relaxed shape: 2.102 eV

26
positions, forces
C 2.164 -1.549 2.097 -0.006 0.024 -0.040
C 1.265 -0.348 2.197 0.034 -0.016 0.027
O 1.645 0.778 1.965 -0.020 0.008 -0.015
C -0.179 -0.622 2.559 0.008 0.009 0.004
O -0.962 0.525 2.665 -0.008 0.034 -0.065
Si -1.100 1.697 1.507 -0.026 0.026 0.146
C -0.800 1.005 -0.186 0.011 -0.046 -0.139
C 0.408 1.187 -0.872 0.747 0.734 0.895
C 0.620 0.643 -2.130 3.497 3.420 3.664
C -0.424 0.008 -2.504 1.906 -5.162 -12.133
N -0.145 -0.712 -3.987 -0.190 0.563 3.025
C -1.590 -0.304 -2.085 -4.689 -0.108 3.808
C -1.792 0.250 -0.829 -1.022 -0.014 0.929
H 1.972 -2.042 1.142 0.003 -0.002 0.008
H 1.961 -2.267 2.888 -0.002 -0.018 0.020
H 3.202 -1.233 2.126 -0.001 -0.002 0.005
H -0.576 -1.315 1.807 -0.005 -0.014 -0.006
H -0.198 -1.145 3.518 -0.004 -0.011 0.006
H -2.513 2.116 1.614 0.020 -0.008 -0.023
H -0.232 2.857 1.764 -0.001 -0.009 -0.020
H 1.202 1.758 -0.408 -0.028 0.054 0.147
H 1.565 0.797 -2.636 -0.397 -0.288 -0.230
H 0.554 -0.256 -4.548 -0.072 0.372 0.036
H -0.974 -0.915 -4.518 -0.214 0.311 0.045
H -2.372 -0.886 -2.557 0.466 0.081 -0.249
H -2.748 0.095 -0.343 -0.007 0.063 0.153